**Conformers, calculated (gas phase, atoms numbered as in the SMILES, hydrogens last, ±0.4 kJ/mol)**

CC(C)(C)c1cccnc1P(C)(C)=O

conformer: shape | ΔE (kJ/mol)
1: C1-C2-C5-C6 1°; N9-C10-P11-C12 54° | 0.0
2: C1-C2-C5-C6 -140°; N9-C10-P11-C12 -116° | 28.5

CSCN(C)C(=O)CC(F)(F)F

1: C1-S2-C3-N4 -65°; S2-C3-N4-C5 -71°; C3-N4-C6-O7 3°; N4-C6-C8-C9 89°; C6-C8-C9-F10 56° | 0.0
2: C1-S2-C3-N4 -67°; S2-C3-N4-C5 -74°; C3-N4-C6-O7 -2°; N4-C6-C8-C9 -84°; C6-C8-C9-F10 -56° | 1.6
3: C1-S2-C3-N4 -67°; S2-C3-N4-C5 -66°; C3-N4-C6-O7 6°; N4-C6-C8-C9 176°; C6-C8-C9-F10 -178° | 4.2
4: C1-S2-C3-N4 -64°; S2-C3-N4-C5 -65°; C3-N4-C6-O7 -168°; N4-C6-C8-C9 82°; C6-C8-C9-F10 54° | 5.6
5: C1-S2-C3-N4 -63°; S2-C3-N4-C5 -63°; C3-N4-C6-O7 -169°; N4-C6-C8-C9 175°; C6-C8-C9-F10 -61° | 8.8

C[S@](=O)CSSCC(C)(C)C

1: C1-S2-C4-S5 60°; S2-C4-S5-S6 100°; C4-S5-S6-C7 -87°; S5-S6-C7-C8 -88°; S6-C7-C8-C9 61° | 0.0
2: C1-S2-C4-S5 59°; S2-C4-S5-S6 100°; C4-S5-S6-C7 -86°; S5-S6-C7-C8 -86°; S6-C7-C8-C9 62° | 0.0
3: C1-S2-C4-S5 178°; S2-C4-S5-S6 -101°; C4-S5-S6-C7 88°; S5-S6-C7-C8 88°; S6-C7-C8-C9 -180° | 5.4
4: C1-S2-C4-S5 -70°; S2-C4-S5-S6 -79°; C4-S5-S6-C7 93°; S5-S6-C7-C8 90°; S6-C7-C8-C9 -61° | 5.5
5: C1-S2-C4-S5 -179°; S2-C4-S5-S6 -94°; C4-S5-S6-C7 92°; S5-S6-C7-C8 -161°; S6-C7-C8-C9 -177° | 6.0

C=C(NO)c1cccn1C(=O)C[C@H](C)C1CCCCCC1

1: C1-C2-N3-O4 12°; C2-N3-O4-H25 -121°; C1-C2-C5-C6 -58°; C8-N9-C10-O11 -26°; N9-C10-C12-C13 -109° | 0.0
2: C1-C2-N3-O4 15°; C2-N3-O4-H25 -120°; C1-C2-C5-C6 57°; C8-N9-C10-O11 171°; N9-C10-C12-C13 -167°; hydrogen bond N3-H···O11 2.04 Å | 8.0
3: C1-C2-N3-O4 12°; C2-N3-O4-H25 -123°; C1-C2-C5-C6 -62°; C8-N9-C10-O11 -25°; N9-C10-C12-C13 -67° | 9.5
4: C1-C2-N3-O4 -32°; C2-N3-O4-H25 -55°; C1-C2-C5-C6 -67°; C8-N9-C10-O11 -176°; N9-C10-C12-C13 172° | 12.1
5: C1-C2-N3-O4 12°; C2-N3-O4-H25 -121°; C1-C2-C5-C6 -61°; C8-N9-C10-O11 -21°; N9-C10-C12-C13 -136° | 13.5

COCC(=O)[C@H]1Cc2cnnnc2C[C@H]1Cl

1: C1-O2-C3-C4 179°; O2-C3-C4-O5 153°; C3-C4-C6-C7 180° | 0.0
2: C1-O2-C3-C4 -78°; O2-C3-C4-O5 148°; C3-C4-C6-C7 -175° | 2.5
3: C1-O2-C3-C4 -79°; O2-C3-C4-O5 10°; C3-C4-C6-C7 -171° | 11.5

COC(=O)c1ccc(C2CC2)cc1

1: C1-O2-C3-O4 0°; O2-C3-C5-C6 0°; C7-C8-C9-C10 35° | 0.0
2: C1-O2-C3-O4 0°; O2-C3-C5-C6 -179°; C7-C8-C9-C10 -123° | 5.2